Geometry and vibrations of CC(C)(C)[C@H](C=O)C[Si](C)(C)C, C10H22OSi (computed, isolated molecules, Å, at the energy minimum)

34
CC(C)(C)[C@H](C=O)C[Si](C)(C)C C10H22OSi
H -1.07 -1.10 0.35
H -1.37 0.90 3.36
H 2.53 -3.06 -0.30
H -0.83 -3.58 -1.45
C -0.80 1.39 1.34
H 0.22 0.28 2.90
C 0.30 1.79 -0.87
H 2.38 0.06 -1.91
C 1.80 -0.71 -2.41
H -0.69 3.09 2.67
H 1.17 -2.97 0.83
H 1.10 2.52 -0.66
C -0.19 -3.01 -2.13
Si 0.71 -1.65 -1.22
H 0.88 2.60 2.03
C -2.23 1.64 0.88
H -1.31 -0.22 -1.15
H -2.74 0.71 0.64
C -0.80 0.45 2.55
C -0.55 -0.51 -0.42
H -0.27 3.49 1.01
O -0.32 1.88 -1.91
H -1.25 -0.51 2.31
H 1.21 -0.21 -3.19
C 1.78 -2.39 0.13
C 0.05 0.76 0.20
H 1.03 0.54 0.65
C -0.18 2.72 1.78
H 2.31 -1.62 0.69
H -2.26 2.28 -0.00
H 0.51 -3.71 -2.58
H -0.82 -2.61 -2.92
H 2.50 -1.39 -2.90
H -2.80 2.13 1.68

Vibrational wavenumbers, cm⁻¹: 29, 48, 65, 76, 107, 147, 157, 170, 175, 192, 201, 213, 220, 237, 260, 268, 291, 305, 325, 338, 373, 400, 436, 481, 608, 633, 674, 693, 700, 710, 727, 748, 789, 828, 855, 863, 881, 886, 945, 951, 953, 962, 992, 1043, 1061, 1118, 1177, 1189, 1243, 1260, 1269, 1288, 1289, 1296, 1337, 1373, 1403, 1406, 1422, 1432, 1447, 1458, 1460, 1460, 1471, 1472, 1477, 1487, 1493, 1494, 1510, 1518, 1524, 1769, 2930, 2991, 3023, 3024, 3024, 3026, 3028, 3034, 3041, 3090, 3097, 3100, 3101, 3104, 3105, 3106, 3108, 3109, 3112, 3118, 3118, 3121
Zero-point energy: 187.4 kcal/mol
Entropy at 298.15 K (vibrations below 60 cm^-1 counted as 60): 548.4 J/(mol K)
Rotational constants (GHz): 1.181, 0.496, 0.437